**Acidities (computed, gas phase, 298.15 K, ±2 kJ/mol)**

**CC(=O)Oc1ccc(C(C)C)[nH]1**

ion formed: atom, deprotonation enthalpy (kJ/mol)
CC(=O)Oc1ccc(C(C)C)[n-]1: N, 1440.2
[CH2-]C(=O)Oc1ccc(C(C)C)[nH]1: C, 1496.9

**O=C(OCC(F)F)c1cc(S)nn1B(O)O**

O=C(OCC(F)F)c1cc([S-])nn1B(O)O: S, 1371.9
O=C(OCC(F)F)c1cc(S)nn1B([O-])O: O, 1426.5

**C#CCCOCN(C)C**

[C-]#CCCOCN(C)C: C, 1582.6

**CC(=O)OC(CN)CCN**

[CH2-]C(=O)OC(CN)CCN: C, 1543.8
CC(=O)OC(C[NH-])CCN: N, 1601.0
CC(=O)OC(CN)CC[NH-]: N, 1619.2

**CC(C)C1CCCC1C(=O)O**

CC(C)C1CCCC1C(=O)[O-]: O, 1437.7
CC(C)C1CCC[C-]1C(=O)O: C, 1534.8